Isomers (calculated, gas phase, 298.15 K, ±1.1 kJ/mol):

**C7H10N4O2**

isomer: relative enthalpy (kJ/mol)
- COC[C@]1(/C=N/O)Cc2n[nH]nc21: 0
- COC[C@]1(/C=N\O)Cc2n[nH]nc21: 2

**C12H20N6OS**

- CN(/C(=N\O)n1ccnn1)[C@]12CNCC[C@H]1CCCS2: 0
- CN(/C(=N\O)n1ccnn1)[C@]12CNCC[C@@H]1CCCS2: 14
- CN(/C(=N/O)n1ccnn1)[C@]12CNCC[C@H]1CCCS2: 15
- CN(/C(=N/O)n1ccnn1)[C@]12CNCC[C@@H]1CCCS2: 18